# Computed proton affinities of CCc1ccc2cccc(CN)c2c1 (gas phase, 298.15 K, ±0.6 kcal/mol)

ion formed: atom, proton affinity (kcal/mol)
- CCc1ccc2cccc(C[NH3+])c2c1: N, 224.5